Enthalpies of isomers (computed, gas phase, 298.15 K, ±0.9 kJ/mol):

**C5H11N3O2**

isomer: relative enthalpy (kJ/mol)
C/N=C(/CN(C)C)[N+](=O)[O-]: 0
C/N=C(\CN(C)C)[N+](=O)[O-]: 11

**C11H12O3S**

CC(=O)C/C=C\C(=O)OCc1cccs1: 0
CC(=O)C/C=C/C(=O)OCc1cccs1: 2